# Computed geometry and vibrations (gas phase, Å, at the energy minimum)

## C(=N/[C@H]1CCOC1)/N1CC[C@@H]2CCCS[C@H]2C1, C13H22N2OS

39
C(=N/[C@H]1CCOC1)/N1CC[C@@H]2CCCS[C@H]2C1 C13H22N2OS
C -0.24 2.53 -0.35
N -0.61 3.26 0.63
C -0.93 2.86 1.98
C -2.40 2.48 2.22
C -2.30 1.52 3.39
O -1.12 0.77 3.12
C -0.15 1.69 2.64
N -0.06 1.17 -0.52
C -0.99 0.18 0.00
C -0.30 -1.16 0.17
C 0.33 -1.64 -1.14
C 1.08 -2.95 -0.95
C 1.68 -3.50 -2.24
C 2.68 -2.53 -2.86
S 1.91 -0.95 -3.31
C 1.23 -0.54 -1.69
C 0.47 0.77 -1.82
H 0.06 3.09 -1.24
H -0.73 3.75 2.58
H -2.81 1.98 1.34
H -3.02 3.35 2.43
H -3.13 0.82 3.47
H -2.19 2.06 4.33
H 0.44 2.07 3.47
H 0.51 1.17 1.94
H -1.39 0.50 0.95
H -1.83 0.07 -0.70
H 0.47 -1.07 0.94
H -1.02 -1.90 0.52
H -0.47 -1.79 -1.88
H 1.88 -2.80 -0.22
H 0.40 -3.69 -0.52
H 0.89 -3.70 -2.96
H 2.20 -4.44 -2.04
H 3.50 -2.33 -2.18
H 3.09 -2.92 -3.79
H 2.07 -0.38 -1.00
H -0.34 0.64 -2.55
H 1.13 1.55 -2.18

Frequencies (harmonic, cm-1): 23, 40, 73, 91, 117, 128, 166, 181, 235, 247, 286, 300, 301, 330, 331, 368, 383, 404, 459, 490, 514, 543, 569, 586, 668, 696, 742, 776, 812, 824, 836, 868, 888, 892, 915, 939, 944, 952, 968, 979, 990, 1010, 1025, 1048, 1054, 1094, 1103, 1110, 1119, 1121, 1137, 1143, 1159, 1185, 1201, 1212, 1219, 1234, 1241, 1255, 1275, 1281, 1293, 1310, 1314, 1326, 1332, 1337, 1356, 1372, 1376, 1383, 1389, 1395, 1396, 1403, 1410, 1419, 1471, 1479, 1485, 1486, 1496, 1499, 1504, 1517, 1528, 1535, 1707, 2958, 2964, 2997, 2997, 3010, 3023, 3024, 3030, 3031, 3038, 3050, 3065, 3077, 3080, 3081, 3082, 3105, 3108, 3116, 3120, 3134, 3210
Zero-point energy: 909 kJ/mol
Entropy at 298.15 K (vibrations below 60 cm^-1 counted as 60): 523.2 J/(mol K)
Rotational constants (GHz): 1.008, 0.215, 0.189

## C(=N/[C@H]1CCOC1)/N1CC[C@@H]2CCCS[C@@H]2C1, C13H22N2OS

39
C(=N/[C@H]1CCOC1)/N1CC[C@@H]2CCCS[C@@H]2C1 C13H22N2OS
C -2.09 0.56 0.31
N -2.24 0.48 1.57
C -1.59 -0.55 2.36
C -0.32 -0.04 3.09
C -0.76 0.00 4.55
O -1.68 -1.06 4.67
C -2.51 -0.94 3.53
N -1.30 -0.16 -0.58
C -1.49 0.17 -1.99
C -0.59 1.32 -2.42
C 0.89 1.05 -2.13
C 1.46 0.00 -3.09
C 2.94 -0.28 -2.86
C 3.20 -0.85 -1.47
S 2.73 0.31 -0.16
C 1.02 0.65 -0.65
C 0.08 -0.50 -0.27
H -2.72 1.29 -0.20
H -1.36 -1.43 1.76
H -0.01 0.93 2.71
H 0.50 -0.74 2.97
H 0.05 -0.16 5.26
H -1.25 0.96 4.78
H -3.25 -0.15 3.66
H -3.02 -1.89 3.38
H -2.53 0.41 -2.15
H -1.28 -0.73 -2.57
H -0.90 2.22 -1.89
H -0.72 1.52 -3.49
H 1.45 1.97 -2.27
H 1.32 0.36 -4.11
H 0.91 -0.93 -3.01
H 3.52 0.64 -2.98
H 3.30 -0.99 -3.60
H 4.26 -1.04 -1.31
H 2.67 -1.79 -1.34
H 0.75 1.51 -0.04
H 0.20 -0.71 0.78
H 0.35 -1.40 -0.82

Frequencies (harmonic, cm-1): 17, 35, 46, 64, 109, 134, 143, 164, 226, 290, 298, 313, 319, 344, 359, 371, 401, 420, 446, 502, 532, 556, 597, 636, 652, 691, 712, 774, 805, 810, 857, 860, 886, 896, 923, 931, 952, 961, 972, 972, 987, 1006, 1018, 1033, 1041, 1056, 1082, 1095, 1100, 1120, 1131, 1146, 1148, 1176, 1185, 1224, 1228, 1241, 1254, 1261, 1270, 1281, 1292, 1310, 1316, 1329, 1334, 1340, 1349, 1365, 1368, 1378, 1384, 1390, 1398, 1399, 1413, 1424, 1455, 1476, 1481, 1485, 1486, 1491, 1504, 1512, 1513, 1526, 1695, 3003, 3020, 3021, 3025, 3028, 3029, 3031, 3038, 3042, 3047, 3053, 3060, 3069, 3074, 3082, 3090, 3107, 3108, 3114, 3123, 3128, 3204
Zero-point energy: 909 kJ/mol
Entropy at 298.15 K (vibrations below 60 cm^-1 counted as 60): 526.4 J/(mol K)
Rotational constants (GHz): 0.780, 0.244, 0.200

## C(=N/[C@H]1CCOCN1)/c1ccsc1, C9H12N2OS

25
C(=N/[C@H]1CCOCN1)/c1ccsc1 C9H12N2OS
C 0.90 0.50 1.32
N -0.06 -0.31 1.10
C -0.37 -0.70 -0.27
C -0.96 -2.11 -0.23
C -2.35 -2.09 0.37
O -3.18 -1.16 -0.32
C -2.63 0.14 -0.24
N -1.32 0.26 -0.85
C 1.81 1.19 0.39
C 3.16 1.49 0.74
C 3.82 2.16 -0.23
S 2.81 2.47 -1.58
C 1.49 1.68 -0.85
H 1.11 0.69 2.37
H 0.53 -0.68 -0.89
H -1.02 -2.50 -1.26
H -0.31 -2.77 0.34
H -2.83 -3.06 0.30
H -2.29 -1.80 1.43
H -3.32 0.80 -0.75
H -2.54 0.43 0.81
H -1.42 0.04 -1.83
H 3.61 1.20 1.68
H 4.85 2.49 -0.24
H 0.52 1.65 -1.32

Frequencies (harmonic, cm-1): 44, 68, 93, 122, 162, 224, 246, 324, 362, 437, 449, 474, 486, 560, 575, 645, 650, 697, 712, 742, 818, 846, 853, 860, 889, 903, 907, 925, 953, 971, 986, 1041, 1054, 1081, 1101, 1122, 1169, 1180, 1194, 1240, 1245, 1270, 1329, 1361, 1377, 1385, 1387, 1409, 1418, 1433, 1452, 1473, 1497, 1503, 1516, 1564, 1682, 3020, 3027, 3045, 3046, 3091, 3098, 3117, 3137, 3212, 3243, 3256, 3494
Zero-point energy: 540 kJ/mol
Entropy at 298.15 K (vibrations below 60 cm^-1 counted as 60): 441.2 J/(mol K)
Rotational constants (GHz): 1.936, 0.347, 0.320

## C(=N/[C@H]1CCSC1)/N1CC[C@H]2COCC[C@H]21, C12H20N2OS

36
C(=N/[C@H]1CCSC1)/N1CC[C@H]2COCC[C@H]21 C12H20N2OS
C 1.49 0.06 -0.38
N 1.60 -0.84 -1.27
C 0.44 -1.37 -1.98
C 0.92 -2.50 -2.88
C 1.35 -3.63 -1.95
S 0.07 -3.69 -0.65
C -0.57 -2.03 -1.02
N 0.39 0.79 0.03
C -0.59 1.31 -0.93
C -1.07 2.62 -0.30
C -0.79 2.43 1.19
C -1.88 1.59 1.84
O -1.50 1.10 3.10
C -0.40 0.21 2.97
C 0.82 0.95 2.48
C 0.55 1.69 1.18
H 2.39 0.29 0.19
H -0.06 -0.60 -2.57
H 0.10 -2.83 -3.52
H 1.75 -2.16 -3.51
H 2.31 -3.40 -1.50
H 1.39 -4.59 -2.45
H -1.54 -2.11 -1.51
H -0.68 -1.46 -0.10
H -0.12 1.47 -1.90
H -1.41 0.60 -1.07
H -2.12 2.81 -0.52
H -0.48 3.45 -0.69
H -0.70 3.38 1.72
H -2.15 0.75 1.18
H -2.78 2.19 1.99
H -0.23 -0.21 3.96
H -0.66 -0.60 2.29
H 1.12 1.68 3.23
H 1.66 0.26 2.36
H 1.36 2.41 0.99

Frequencies (harmonic, cm-1): 32, 43, 71, 103, 126, 156, 176, 196, 237, 238, 302, 317, 346, 369, 404, 436, 470, 505, 530, 585, 630, 674, 689, 703, 740, 761, 817, 830, 851, 884, 902, 904, 906, 937, 951, 958, 963, 971, 990, 1038, 1040, 1049, 1055, 1065, 1069, 1107, 1139, 1155, 1165, 1170, 1196, 1206, 1221, 1233, 1242, 1255, 1266, 1291, 1301, 1306, 1316, 1331, 1336, 1344, 1362, 1364, 1367, 1376, 1392, 1395, 1419, 1432, 1445, 1473, 1478, 1485, 1494, 1498, 1500, 1510, 1539, 1694, 2969, 2978, 3000, 3025, 3041, 3045, 3050, 3058, 3061, 3076, 3081, 3083, 3090, 3096, 3101, 3108, 3111, 3118, 3122, 3140
Zero-point energy: 832 kJ/mol
Entropy at 298.15 K (vibrations below 60 cm^-1 counted as 60): 500.7 J/(mol K)
Rotational constants (GHz): 0.908, 0.289, 0.261

## C(=N/[C@H]1CCSC1)/N1CC[C@@H]2COCC[C@@H]21, C12H20N2OS

36
C(=N/[C@H]1CCSC1)/N1CC[C@@H]2COCC[C@@H]21 C12H20N2OS
C -0.06 -0.82 -1.37
N -0.26 -2.00 -0.95
C -0.26 -2.30 0.47
C -1.49 -3.13 0.82
C -1.30 -3.60 2.25
S 0.48 -3.98 2.43
C 0.92 -3.19 0.85
N 0.30 0.34 -0.70
C 1.33 0.32 0.35
C 2.16 1.58 0.10
C 1.17 2.52 -0.59
C 0.24 3.17 0.43
O -0.91 3.73 -0.17
C -1.69 2.72 -0.79
C -0.94 2.10 -1.95
C 0.41 1.56 -1.51
H -0.20 -0.65 -2.44
H -0.26 -1.41 1.10
H -1.53 -3.98 0.14
H -2.41 -2.55 0.70
H -1.57 -2.83 2.97
H -1.88 -4.50 2.48
H 1.07 -3.94 0.07
H 1.85 -2.63 0.98
H 0.88 0.34 1.35
H 1.93 -0.59 0.28
H 2.99 1.36 -0.57
H 2.57 2.00 1.02
H 1.66 3.29 -1.18
H -0.07 2.43 1.18
H 0.75 3.97 0.94
H -2.61 3.21 -1.13
H -1.95 1.96 -0.05
H -0.78 2.86 -2.71
H -1.54 1.31 -2.40
H 1.02 1.36 -2.40

Frequencies (harmonic, cm-1): 25, 52, 56, 86, 122, 135, 162, 202, 219, 226, 283, 321, 345, 393, 411, 438, 469, 505, 515, 556, 582, 623, 679, 699, 754, 768, 815, 830, 847, 888, 901, 903, 918, 936, 954, 961, 968, 1000, 1033, 1037, 1043, 1052, 1056, 1069, 1075, 1106, 1115, 1154, 1164, 1186, 1198, 1215, 1226, 1235, 1243, 1254, 1266, 1294, 1297, 1305, 1318, 1331, 1336, 1349, 1364, 1368, 1376, 1381, 1395, 1397, 1418, 1432, 1448, 1477, 1484, 1494, 1498, 1500, 1508, 1510, 1534, 1697, 2970, 2985, 3000, 3022, 3040, 3042, 3054, 3057, 3066, 3068, 3082, 3088, 3092, 3093, 3103, 3107, 3112, 3116, 3126, 3127
Zero-point energy: 832 kJ/mol
Entropy at 298.15 K (vibrations below 60 cm^-1 counted as 60): 508.3 J/(mol K)
Rotational constants (GHz): 1.005, 0.230, 0.221

## C(=N/[C@H]1CCSC1)/c1ccccn1, C10H12N2S

25
C(=N/[C@H]1CCSC1)/c1ccccn1 C10H12N2S
C -0.82 -1.55 -0.40
N -1.04 -1.30 0.83
C -0.40 -0.19 1.52
C -1.31 1.04 1.54
C -0.66 2.02 2.50
S 0.06 1.02 3.85
C -0.19 -0.56 2.98
C 0.05 -0.88 -1.39
C 0.45 -1.63 -2.51
C 1.27 -1.04 -3.46
C 1.65 0.28 -3.28
C 1.19 0.96 -2.15
N 0.41 0.40 -1.22
H -1.34 -2.42 -0.80
H 0.55 0.09 1.07
H -2.29 0.73 1.90
H -1.41 1.45 0.54
H 0.14 2.57 2.00
H -1.37 2.73 2.91
H 0.68 -1.19 3.13
H -1.07 -1.07 3.36
H 0.12 -2.65 -2.61
H 1.60 -1.60 -4.32
H 2.28 0.79 -3.99
H 1.45 1.99 -1.99

Frequencies (harmonic, cm-1): 24, 61, 68, 113, 154, 180, 222, 288, 373, 408, 435, 476, 510, 521, 587, 633, 700, 714, 755, 772, 782, 828, 864, 906, 907, 917, 943, 987, 1004, 1010, 1015, 1040, 1049, 1069, 1074, 1118, 1125, 1167, 1201, 1227, 1234, 1240, 1275, 1300, 1309, 1324, 1348, 1383, 1429, 1467, 1482, 1496, 1506, 1510, 1615, 1633, 1691, 3050, 3064, 3067, 3071, 3089, 3114, 3128, 3131, 3174, 3188, 3202, 3215
Zero-point energy: 538 kJ/mol
Entropy at 298.15 K (vibrations below 60 cm^-1 counted as 60): 448.5 J/(mol K)
Rotational constants (GHz): 1.728, 0.357, 0.321